**Enthalpies of isomers (computed, gas phase, 298.15 K)**

C7H10O (±0.8 kJ/mol)

isomer	enthalpy above the lowest of these (kJ/mol)
C=C(C)/C=C\C(C)=O	28
C=C(C)/C=C/C(C)=O	0

C9H8ClFO (±2 kJ/mol)

isomer	enthalpy above the lowest of these (kJ/mol)
O[C@H](/C=C\F)c1ccc(Cl)cc1	4
O[C@H](/C=C\Cl)c1ccc(F)cc1	0

C11H11N3O3 (±3 kJ/mol)

isomer	enthalpy above the lowest of these (kJ/mol)
N#CCCC(=N)OCc1ccc([N+](=O)[O-])cc1	392
O=[N+]([O-])c1ccc(-c2cc(CCO)n[nH]2)cc1	382
CC(=O)N[C@H](C#N)Cc1ccc([N+](=O)[O-])cc1	322
N#Cc1ccc(CNC(=O)[C@H](N)C(=O)O)cc1	0

C9H6N2O5 (±3 kJ/mol)

isomer	enthalpy above the lowest of these (kJ/mol)
O=C=C(Cc1ccc([N+](=O)[O-])cc1)[N+](=O)[O-]	345
N#Cc1ccc(CC(=O)OO[N+](=O)[O-])cc1	334
NC(=O)C(=O)C(=O)c1ccc([N+](=O)[O-])cc1	0

C10H10N2O (±2 kJ/mol)

isomer	enthalpy above the lowest of these (kJ/mol)
C#Cc1cc(CN)cc(C(N)=O)c1	149
N#Cc1ccc(/C=C\OCN)cc1	134
CCOc1nccc2ccncc12	45
OCc1nc(-c2ccccc2)c[nH]1	37
CC(=O)N[C@H](C#N)c1ccccc1	32
NCc1cc2cccc(C=O)c2[nH]1	22
Oc1nc(Cc2ccccc2)c[nH]1	22
CC(=O)c1c[nH]c2cc(N)ccc12	0

C12H15ClN2O (±3 kJ/mol)

isomer	enthalpy above the lowest of these (kJ/mol)
O/N=C/[C@H]1C[C@@H](NCc2ccccc2)[C@@H]1Cl	322
N[C@H](C(=O)NCc1ccc(Cl)cc1)C1CC1	121
C=C(C)[C@H](N)C(=O)NCc1ccc(Cl)cc1	87
O=C(Nc1ccccc1)N[C@H]1CC[C@@H](Cl)C1	0

C8H10O5S (±3 kJ/mol)

isomer	enthalpy above the lowest of these (kJ/mol)
C=C/C=C(\C(=O)C(=O)OC)S(C)(=O)=O	140
CC(=O)c1oc(S(C)(=O)=O)cc1CO	94
COS(=O)(=O)OCOc1ccccc1	50
COC(=O)c1cc(S(C)(=O)=O)oc1C	47
COc1ccc(COS(=O)(=O)O)cc1	21
CS(=O)(=O)[C@H](Cc1ccco1)C(=O)O	15
O=S(=O)(O)Oc1cccc(CCO)c1	0

C18H27N3O (±1.3 kJ/mol)

isomer	enthalpy above the lowest of these (kJ/mol)
O[C@H]1CN[C@@H]2C[C@@H](NCc3ccc4c(c3)NCCCC4)[C@H]2C1	46
O[C@H]1CN[C@H]2C[C@H](NCc3ccc4c(c3)NCCCC4)[C@@H]2C1	40
O[C@H]1CN[C@H]2C[C@@H](NCc3ccc4c(c3)NCCCC4)[C@H]2C1	12
O[C@H]1CN[C@H]2C[C@H](NCc3ccc4c(c3)NCCCC4)[C@H]2C1	0